**Isomers (calculated, isolated molecules, 298.15 K)**

C4H3BrN2O4 (±0.2 kcal/mol):

isomer: relative enthalpy (kcal/mol)
O=C1NC(=O)[C@H](Br)[C@@H]1[N+](=O)[O-]: 1.8
O=C1NC(=O)[C@@H]([N+](=O)[O-])[C@@H]1Br: 0.0

C3H4ClFO2 (±0.3 kcal/mol):

O=C(O)[C@@H](Cl)CF: 0.5
O=C(O)[C@@H](F)CCl: 0.0
CC(=O)O[C@@H](F)Cl: 0.8
COC(=O)[C@@H](F)Cl: 12.5
O=C(CF)OCCl: 12.1
O=C(CCl)OCF: 7.1

C14H11F3 (±0.7 kcal/mol):

C#CC/C=C/C=C/c1ccc(C(F)(F)F)cc1: 7.4
CC#C/C=C\C=C\c1ccc(C(F)(F)F)cc1: 0.0
CC#CCC=C=Cc1ccc(C(F)(F)F)cc1: 19.4

C7H9ClO2 (±0.2 kcal/mol):

CC(=O)[C@@H]1CC[C@H](Cl)C1=O: 0.8
CC(=O)[C@@H]1CC[C@@H](Cl)C1=O: 0.0

C9H15NO3 (±0.2 kcal/mol):

C=C(CO/C=C\N(C)C)CC(=O)O: 0.7
C=C(CO/C=C/N(C)C)CC(=O)O: 0.0

C3H2FNO2 (±0.3 kcal/mol):

Oc1cc(F)on1: 24.6
Oc1coc(F)n1: 2.0
Oc1nc(F)co1: 0.0

C12H13NO (±0.6 kcal/mol):

CC#C[C@@H]1N[C@H]1c1ccc(OC)cc1: 33.9
N#C[C@@H](CC1CC1)Oc1ccccc1: 0.0

C17H27N3O2S (±0.3 kcal/mol):

O=S(=O)(N[C@@H]1CCCCc2cc[nH]c2N1)[C@H]1CC[C@@H]2CCC[C@@H]21: 0.0
O=S(=O)(N[C@@H]1CCCCc2cc[nH]c2N1)[C@H]1CC[C@@H]2CCC[C@H]21: 7.0
O=S(=O)(N[C@@H]1CCCCc2cc[nH]c2N1)[C@@H]1CC[C@@H]2CCC[C@H]21: 8.1
O=S(=O)(N[C@@H]1CCCCc2cc[nH]c2N1)[C@@H]1CC[C@H]2CCC[C@H]21: 0.8